A distorted molecule, calculated positions (Å) and forces (eV/Å, ±0.009). Atoms in the order of the SMILES, hydrogens last

## CC(=O)OC[C@H](N)C#N

Energy above the relaxed shape: 0.253 eV

Positions:
C1 1.267 -1.272 -2.193
C2 0.075 -0.524 -1.770
O3 -0.855 -0.164 -2.427
O4 0.117 -0.176 -0.458
C5 -0.992 0.560 0.035
C6 -0.725 0.761 1.562
N7 0.456 1.542 1.729
C8 -0.728 -0.522 2.246
N9 -0.723 -1.516 2.773
H10 2.162 -0.664 -2.042
H11 1.348 -2.134 -1.594
H12 1.170 -1.522 -3.219
H13 -1.000 1.549 -0.454
H14 -1.906 0.050 -0.159
H15 -1.604 1.362 1.925
H16 1.283 1.045 1.375
H17 0.669 1.716 2.724

Forces:
C1 0.448 0.873 -0.043
C2 -0.676 1.202 1.049
O3 -0.461 -0.194 -1.047
O4 0.733 -0.619 0.299
C5 1.013 1.045 0.669
C6 -1.642 0.749 -1.276
N7 1.629 0.321 0.843
C8 -0.096 2.904 -1.600
N9 0.048 -3.512 1.898
H10 -0.149 -0.070 0.014
H11 0.234 -1.109 0.653
H12 -0.033 -0.261 -0.802
H13 -0.131 -0.385 0.311
H14 -0.681 -0.439 -0.067
H15 0.770 -0.597 -0.171
H16 -0.625 0.197 0.027
H17 -0.381 -0.106 -0.756